**Calculated geometry (isolated molecules, Å, at the energy minimum)**

CS(=O)(=O)c1cc(-c2ccccc2)[nH]n1, C10H10N2O2S

Rotational constants (GHz): 1.802, 0.238, 0.223

25
C10H10N2O2S
C -0.8954 2.2541 3.9146
S -0.7527 2.8577 2.2656
O -2.0626 3.0932 1.7345
O 0.2239 3.9023 2.2610
C -0.1193 1.4688 1.3951
C -0.5853 0.9713 0.1681
C 0.2677 -0.0782 -0.1170
C 0.3283 -0.9987 -1.2520
C -0.8380 -1.3096 -1.9545
C -0.7933 -2.1736 -3.0398
C 0.4135 -2.7449 -3.4308
C 1.5783 -2.4414 -2.7352
C 1.5383 -1.5682 -1.6552
N 1.1410 -0.1350 0.9227
N 0.9265 0.7941 1.8615
H -1.6130 1.4396 3.9336
H -1.2473 3.0960 4.5066
H 0.0864 1.9299 4.2468
H -1.4027 1.3465 -0.4194
H -1.7792 -0.8812 -1.6388
H -1.7020 -2.4065 -3.5760
H 0.4462 -3.4190 -4.2744
H 2.5207 -2.8724 -3.0409
H 2.4576 -1.3069 -1.1476
H 1.8622 -0.8179 1.0716

CS(=O)(=O)c1cc(CN)n[nH]1, C5H9N3O2S

Rotational constants (GHz): 2.268, 0.539, 0.489

20
C5H9N3O2S
C -2.8995 0.5774 -1.3608
S -1.3201 0.4197 -2.1300
O -1.3928 -0.6569 -3.0761
O -0.8878 1.7234 -2.5204
C -0.2904 -0.1536 -0.8444
C 0.3163 0.4720 0.2227
C 0.9941 -0.5693 0.8874
C 1.8185 -0.4804 2.1305
N 2.5044 0.8085 2.1796
N 0.8229 -1.7389 0.2663
N 0.0262 -1.4662 -0.7703
H -3.5840 0.8943 -2.1449
H -2.8352 1.3306 -0.5810
H -3.1960 -0.3872 -0.9592
H 0.3000 1.5166 0.4737
H 1.1624 -0.5374 3.0005
H 2.4758 -1.3534 2.1627
H 3.2055 0.8575 1.4519
H 2.9864 0.9136 3.0614
H -0.2066 -2.1702 -1.4498

CS(=O)(=O)c1cc(CO)[nH]n1, C5H8N2O3S

Rotational constants (GHz): 2.716, 0.496, 0.469

19
C5H8N2O3S
C 1.1076 -2.5356 -1.7025
S 0.0489 -1.2021 -2.1545
O 0.7758 -0.2789 -2.9749
O -1.1861 -1.7550 -2.6170
C -0.2203 -0.3815 -0.6245
C -0.1672 1.0064 -0.3999
C -0.4850 1.1377 0.9343
C -0.6374 2.3253 1.8264
O -0.1044 2.0849 3.1194
N -0.6888 -0.1184 1.3998
N -0.5267 -1.0677 0.4709
H 1.2803 -3.0977 -2.6174
H 0.5957 -3.1447 -0.9634
H 2.0380 -2.1335 -1.3130
H 0.0708 1.7752 -1.1117
H -0.1812 3.1930 1.3487
H -1.6913 2.5475 1.9840
H 0.8503 2.0235 3.0434
H -0.8789 -0.3785 2.3519

CSc1cc(C#N)[nH]n1, C5H5N3S

Rotational constants (GHz): 5.487, 0.701, 0.624

14
C5H5N3S
C -0.0968 2.3358 1.7327
S 0.0675 2.2258 -0.0549
C 0.0401 0.4939 -0.2454
C 0.1157 -0.1962 -1.4750
C 0.0591 -1.5251 -1.1175
C 0.0899 -2.7040 -1.9087
N 0.1154 -3.6719 -2.5443
N -0.0417 -1.5678 0.2328
N -0.0554 -0.3448 0.7855
H -1.0299 1.8853 2.0567
H -0.0950 3.3975 1.9652
H 0.7386 1.8456 2.2229
H 0.1975 0.2071 -2.4672
H -0.1050 -2.3810 0.8172

CSc1cc(C(C)=O)n[nH]1, C6H8N2OS

Rotational constants (GHz): 3.152, 0.568, 0.517

18
C6H8N2OS
C -1.7555 2.6136 1.7865
S -2.3832 0.9162 1.7341
C -1.1123 0.1580 0.8117
C -0.8666 0.0722 -0.5410
C 0.3192 -0.6815 -0.6408
C 1.0307 -1.0724 -1.8776
C 2.2506 -1.9372 -1.7308
O 0.6132 -0.7005 -2.9557
N 0.7753 -1.0469 0.5624
N -0.1008 -0.5262 1.4178
H -1.6785 3.0164 0.7812
H -0.7922 2.6528 2.2863
H -2.4819 3.1901 2.3547
H -1.4509 0.4822 -1.3436
H 1.9568 -2.9126 -1.3436
H 2.7260 -2.0506 -2.6995
H 2.9396 -1.5045 -1.0084
H 0.0107 -0.6691 2.4063

CSc1cc(C(C)C)n[nH]1, C7H12N2S

Rotational constants (GHz): 2.570, 0.566, 0.545

22
C7H12N2S
C -3.1731 -2.3199 -0.5262
S -3.3856 -0.5971 -0.0117
C -1.7771 0.0103 -0.3041
C -0.6354 0.0193 0.4713
C 0.3401 0.6686 -0.3164
C 1.7693 0.9532 0.0249
C 1.8667 1.8411 1.2635
C 2.5489 -0.3444 0.2274
N -0.1654 1.0402 -1.4927
N -1.4424 0.6293 -1.4632
H -4.1284 -2.8107 -0.3540
H -2.4054 -2.7993 0.0738
H -2.9207 -2.3798 -1.5808
H -0.5382 -0.3822 1.4645
H 2.1883 1.4884 -0.8288
H 2.9070 2.0780 1.4856
H 1.3220 2.7733 1.1217
H 1.4454 1.3329 2.1324
H 3.5963 -0.1330 0.4428
H 2.1403 -0.9078 1.0678
H 2.4986 -0.9753 -0.6587
H -2.0513 0.8149 -2.2390